Calculated bond strengths (isolated molecules, 298.15 K, some bonds left out, ±0.6 kcal/mol):

**O=[N+]([O-])C1CCCC(c2ccccc2)C1**

bond: radicals formed; bond dissociation enthalpy (kcal/mol)
- C-N: O=[N+][O-] + [CH]1CCCC(c2ccccc2)C1; 63.0
- C-H: O=[N+]([O-])C1CCC[C](c2ccccc2)C1 + [H]; 88.6
- C-H: O=[N+]([O-])[C]1CCCC(c2ccccc2)C1 + [H]; 94.6
- C-H: O=[N+]([O-])C1C[CH]CC(c2ccccc2)C1 + [H]; 99.2
- C-H: O=[N+]([O-])C1CC[CH]C(c2ccccc2)C1 + [H]; 99.5
- C-H: O=[N+]([O-])C1[CH]C(c2ccccc2)CCC1 + [H]; 99.6
- C-H: O=[N+]([O-])C1[CH]CCC(c2ccccc2)C1 + [H]; 99.7
- C-C: O=[N+]([O-])C1C[CH]CCC1 + [c]1ccccc1; 101.8
- C-H: O=[N+]([O-])C1CCCC(c2[c]cccc2)C1 + [H]; 112.6
- C-H: O=[N+]([O-])C1CCCC(c2c[c]ccc2)C1 + [H]; 112.6
- C-H: O=[N+]([O-])C1CCCC(c2cc[c]cc2)C1 + [H]; 113.0

**N#CC(N)C(=O)OCCc1ccccc1**

- C-C: N#C[CH]N + O=[C]OCCc1ccccc1; 74.0
- C-H: N#C[C](N)C(=O)OCCc1ccccc1 + [H]; 74.6
- C-N: N#C[CH]C(=O)OCCc1ccccc1 + [NH2]; 75.7
- C-C: [CH2]OC(=O)C(N)C#N + [CH2]c1ccccc1; 79.9
- C-H: N#CC(N)C(=O)OC[CH]c1ccccc1 + [H]; 89.8
- C-C: [C]#N + N[CH]C(=O)OCCc1ccccc1; 96.4
- C-H: N#CC(N)C(=O)O[CH]Cc1ccccc1 + [H]; 99.5
- C-O: N#CC(N)[C]=O + [O]CCc1ccccc1; 102.4
- N-H: N#CC([NH])C(=O)OCCc1ccccc1 + [H]; 102.6
- C-C: [CH2]COC(=O)C(N)C#N + [c]1ccccc1; 104.7
- C-H: N#CC(N)C(=O)OCCc1[c]cccc1 + [H]; 112.4
- C-H: N#CC(N)C(=O)OCCc1c[c]ccc1 + [H]; 112.7
- C-H: N#CC(N)C(=O)OCCc1cc[c]cc1 + [H]; 112.9

**C#Cc1cccc2ccc(Br)cc12**

- C-Br: C#Cc1cccc2cc[c]cc12 + [Br]; 82.2
- C-H: C#Cc1c[c]cc2ccc(Br)cc12 + [H]; 113.2
- C-H: C#Cc1cccc2[c]cc(Br)cc12 + [H]; 113.3
- C-H: C#Cc1cc[c]c2ccc(Br)cc12 + [H]; 113.5
- C-H: C#Cc1[c]ccc2ccc(Br)cc12 + [H]; 114.1
- C-H: C#Cc1cccc2c[c]c(Br)cc12 + [H]; 114.2
- C-H: C#Cc1cccc2ccc(Br)[c]c12 + [H]; 115.0
- C-H: [C]#Cc1cccc2ccc(Br)cc12 + [H]; 129.5
- C-C: [C]#C + Brc1ccc2ccc[c]c2c1; 140.7